Conformers of CCc1cccc(CCSC)c1 (calculated, gas phase, atoms numbered as in the SMILES, hydrogens last, from a machine-learned potential, ±0.004 eV)

| conformer | shape | ΔE (eV) |
| --- | --- | --- |
| 1 | C1-C2-C3-C4 94°; C6-C7-C8-C9 74°; C7-C8-C9-S10 63°; C8-C9-S10-C11 -88° | 0.000 |
| 2 | C1-C2-C3-C4 -85°; C6-C7-C8-C9 103°; C7-C8-C9-S10 -62°; C8-C9-S10-C11 88° | 0.000 |
| 3 | C1-C2-C3-C4 90°; C6-C7-C8-C9 90°; C7-C8-C9-S10 179°; C8-C9-S10-C11 72° | 0.017 |
| 4 | C1-C2-C3-C4 89°; C6-C7-C8-C9 89°; C7-C8-C9-S10 -179°; C8-C9-S10-C11 -72° | 0.017 |
| 5 | C1-C2-C3-C4 -98°; C6-C7-C8-C9 87°; C7-C8-C9-S10 179°; C8-C9-S10-C11 70° | 0.018 |